A relaxed molecule, calculated positions (Å). Atoms in the order of the SMILES, hydrogens last

## C=C(C)C/C(=N\CCOC)OC

Positions:
C1 -1.248 2.553 -0.518
C2 -0.952 1.600 -1.402
C3 -1.662 1.481 -2.719
C4 0.107 0.550 -1.174
C5 0.863 0.694 0.116
N6 0.539 0.313 1.279
C7 -0.716 -0.390 1.461
C8 -0.486 -1.880 1.570
O9 -0.108 -2.373 0.302
C10 0.239 -3.736 0.359
O11 2.028 1.345 -0.089
C12 2.819 1.566 1.074
H13 -0.735 2.630 0.431
H14 -2.017 3.283 -0.732
H15 -0.953 1.562 -3.545
H16 -2.418 2.254 -2.833
H17 -2.144 0.506 -2.807
H18 0.828 0.597 -1.991
H19 -0.347 -0.442 -1.213
H20 -1.157 -0.048 2.399
H21 -1.445 -0.196 0.670
H22 -1.404 -2.379 1.906
H23 0.305 -2.079 2.302
H24 1.091 -3.897 1.026
H25 -0.600 -4.345 0.710
H26 0.509 -4.047 -0.646
H27 3.097 0.620 1.533
H28 2.271 2.158 1.804
H29 3.699 2.100 0.729